Conformers (calculated, gas phase, atoms numbered as in the SMILES, hydrogens last, machine-learned potential, ±0.1 kcal/mol)

**O=[N+]([O-])[C@@H]1C[C@@H]2[C@H](Br)C[C@H](CO)O[C@@H]2C[C@@H](C(F)(F)F)C1**

conformer: shape | energy above the lowest (kcal/mol)
- 1: O1-N2-C4-C5 43°; C9-C10-C11-O12 178°; C10-C11-O12-H32 54°; C15-C16-C17-F18 179°; C5 on C6 axial; Br8 on C7 equatorial; C11 on C10 equatorial; C15 on C14 equatorial | 0.00
- 2: O1-N2-C4-C5 -130°; C9-C10-C11-O12 -53°; C10-C11-O12-H32 -169°; C15-C16-C17-F18 58°; C5 on C6 axial; Br8 on C7 equatorial; C11 on C10 equatorial; C15 on C14 equatorial | 1.96
- 3: O1-N2-C4-C5 49°; C9-C10-C11-O12 -57°; C10-C11-O12-H32 85°; C15-C16-C17-F18 58°; C5 on C6 axial; Br8 on C7 equatorial; C11 on C10 equatorial; C15 on C14 equatorial | 2.75
- 4: O1-N2-C4-C5 67°; C9-C10-C11-O12 177°; C10-C11-O12-H32 54°; C15-C16-C17-F18 61° | 7.11

**O=[N+]([O-])[C@@H]1C[C@@H]2[C@H](Br)C[C@H](CO)O[C@H]2C[C@@H](C(F)(F)F)C1**

- 1: O1-N2-C4-C5 -124°; C9-C10-C11-O12 173°; C10-C11-O12-H32 47°; C15-C16-C17-F18 58°; C5 on C6 equatorial; Br8 on C7 axial; C11 on C10 axial; C15 on C14 equatorial | 0.00
- 2: O1-N2-C4-C5 57°; C9-C10-C11-O12 48°; C10-C11-O12-H32 -87°; C15-C16-C17-F18 178°; C5 on C6 equatorial; Br8 on C7 axial; C11 on C10 axial; C15 on C14 equatorial | 0.83
- 3: O1-N2-C4-C5 -113°; C9-C10-C11-O12 -61°; C10-C11-O12-H32 -52°; C15-C16-C17-F18 -57° | 1.92
- 4: O1-N2-C4-C5 -126°; C9-C10-C11-O12 59°; C10-C11-O12-H32 77°; C15-C16-C17-F18 178°; C5 on C6 equatorial; Br8 on C7 axial; C11 on C10 axial; C15 on C14 equatorial | 1.93
- 5: O1-N2-C4-C5 -117°; C9-C10-C11-O12 164°; C10-C11-O12-H32 169°; C15-C16-C17-F18 -62°; C5 on C6 equatorial; Br8 on C7 axial; C11 on C10 axial; C15 on C14 equatorial | 2.07

**O=[N+]([O-])[C@@H]1C[C@@H]2[C@H](Br)C[C@H](CO)O[C@H]2C[C@H](C(F)(F)F)C1**

- 1: O1-N2-C4-C5 67°; C9-C10-C11-O12 175°; C10-C11-O12-H32 45°; C15-C16-C17-F18 59°; C5 on C6 equatorial; Br8 on C7 axial; C11 on C10 axial; C15 on C14 equatorial; hydrogen bond O12-H···O13 2.30 Å | 0.00
- 2: O1-N2-C4-C5 60°; C9-C10-C11-O12 48°; C10-C11-O12-H32 -87°; C15-C16-C17-F18 -61°; C5 on C6 equatorial; Br8 on C7 axial; C11 on C10 axial; C15 on C14 equatorial | 1.02
- 3: O1-N2-C4-C5 60°; C9-C10-C11-O12 60°; C10-C11-O12-H32 -174°; C15-C16-C17-F18 -61°; C5 on C6 equatorial; Br8 on C7 axial; C11 on C10 axial; C15 on C14 equatorial | 1.35
- 4: O1-N2-C4-C5 61°; C9-C10-C11-O12 -60°; C10-C11-O12-H32 -59°; C15-C16-C17-F18 59° | 1.46
- 5: O1-N2-C4-C5 -112°; C9-C10-C11-O12 178°; C10-C11-O12-H32 45°; C15-C16-C17-F18 -68° | 2.12

**O=[N+]([O-])[C@@H]1C[C@@H]2CC[C@@H]3C[C@H](CS[C@H]4CCCSCC4)[C@H]3[C@@H]2N1**

- 1: O1-N2-C4-C5 119°; C10-C11-C12-S13 -160°; C11-C12-S13-C14 -54°; C12-S13-C14-C15 169° | 0.00
- 2: O1-N2-C4-C5 -132°; C10-C11-C12-S13 -61°; C11-C12-S13-C14 -90°; C12-S13-C14-C15 160° | 0.61
- 3: O1-N2-C4-C5 -140°; C10-C11-C12-S13 -174°; C11-C12-S13-C14 168°; C12-S13-C14-C15 164° | 3.88
- 4: O1-N2-C4-C5 125°; C10-C11-C12-S13 58°; C11-C12-S13-C14 54°; C12-S13-C14-C15 65° | 4.00

**O=[N+]([O-])[C@@H]1C[C@@H]2CC[C@H]3C[C@@H](CS[C@H]4CCCSCC4)[C@@H]3[C@@H]2N1**

- 1: O1-N2-C4-C5 -57°; C10-C11-C12-S13 159°; C11-C12-S13-C14 54°; C12-S13-C14-C15 67°; C5 on C6 equatorial; C10 on C9 equatorial; C11 on C21 equatorial; N23 on C22 axial | 0.00
- 2: O1-N2-C4-C5 127°; C10-C11-C12-S13 -63°; C11-C12-S13-C14 -57°; C12-S13-C14-C15 178°; C5 on C6 equatorial; C10 on C9 equatorial; C11 on C21 equatorial; N23 on C22 axial | 1.06
- 3: O1-N2-C4-C5 -63°; C10-C11-C12-S13 169°; C11-C12-S13-C14 64°; C12-S13-C14-C15 49°; C5 on C6 equatorial; C10 on C9 equatorial; C11 on C21 equatorial; N23 on C22 axial | 1.10
- 4: O1-N2-C4-C5 -168°; C10-C11-C12-S13 173°; C11-C12-S13-C14 -170°; C12-S13-C14-C15 178°; C5 on C6 equatorial; C10 on C9 equatorial; C11 on C21 equatorial; N23 on C22 axial | 3.48
- 5: O1-N2-C4-C5 7°; C10-C11-C12-S13 60°; C11-C12-S13-C14 88°; C12-S13-C14-C15 78°; C5 on C6 equatorial; C10 on C9 equatorial; C11 on C21 equatorial; N23 on C22 axial | 3.92

**O=[N+]([O-])[C@@H]1C[C@@H]2CC[C@H]3C[C@H](CS[C@@H]4CCCSCC4)[C@@H]3[C@H]2N1**

- 1: O1-N2-C4-C5 -65°; C10-C11-C12-S13 -167°; C11-C12-S13-C14 -63°; C12-S13-C14-C15 79°; C5 on C6 equatorial; C10 on C9 equatorial; C11 on C21 equatorial; N23 on C22 equatorial | 0.00
- 2: O1-N2-C4-C5 -63°; C10-C11-C12-S13 69°; C11-C12-S13-C14 59°; C12-S13-C14-C15 -179°; C5 on C6 equatorial; C10 on C9 equatorial; C11 on C21 equatorial; N23 on C22 equatorial | 0.15
- 3: O1-N2-C4-C5 122°; C10-C11-C12-S13 70°; C11-C12-S13-C14 174°; C12-S13-C14-C15 -75°; C5 on C6 equatorial; C10 on C9 equatorial; C11 on C21 equatorial; N23 on C22 equatorial | 0.33
- 4: O1-N2-C4-C5 116°; C10-C11-C12-S13 -165°; C11-C12-S13-C14 -95°; C12-S13-C14-C15 60°; C5 on C6 equatorial; C10 on C9 equatorial; C11 on C21 equatorial; N23 on C22 equatorial | 1.30
- 5: O1-N2-C4-C5 117°; C10-C11-C12-S13 73°; C11-C12-S13-C14 106°; C12-S13-C14-C15 69°; C5 on C6 equatorial; C10 on C9 equatorial; C11 on C21 equatorial; N23 on C22 equatorial | 2.68